## Calculated conformers of CO[C@]1(C(F)F)CC[C@H](C)NC1 (isolated molecules, atoms numbered as in the SMILES, hydrogens last, ±0.1 kcal/mol)

| conformer | shape | ΔE (kcal/mol) |
| --- | --- | --- |
| 1 | C1-O2-C3-C4 -90°; O2-C3-C4-F5 70°; O2 on C3 axial; C4 on C3 equatorial; C10 on C9 equatorial | 0.00 |
| 2 | C1-O2-C3-C4 73°; O2-C3-C4-F5 177°; O2 on C3 axial; C4 on C3 equatorial; C10 on C9 equatorial | 0.98 |
| 3 | C1-O2-C3-C4 -83°; O2-C3-C4-F5 179°; O2 on C3 axial; C4 on C3 equatorial; C10 on C9 equatorial | 1.41 |
| 4 | C1-O2-C3-C4 64°; O2-C3-C4-F5 -74°; O2 on C3 axial; C4 on C3 equatorial; C10 on C9 equatorial | 3.38 |